Calculated bonds broken and formed (gas phase, 298.15 K, bond dissociation enthalpies in kJ/mol, ±2 kJ/mol)

CS(=O)(=O)CNC(=O)OCCO + CCl (chloromethane) -> CS(C)(=O)=O (dimethyl sulfone) + O=C(NCCl)OCCO; broken S-C in CS(=O)(=O)CNC(=O)OCCO 279.5, C-Cl in CCl (chloromethane) 349.7; formed S-C in CS(C)(=O)=O (dimethyl sulfone) 302.3, C-Cl in O=C(NCCl)OCCO 328.1; ΔH 629.2 - 630.4 = -1.2 kJ/mol